Computed geometry (isolated molecules, Å, at the energy minimum)

31
C9H19NO2
H 2.20 -0.28 -2.38
H 0.07 -1.53 2.39
H 1.06 1.74 -2.78
C -1.50 2.16 1.07
H 1.01 0.18 1.03
C 0.46 -1.84 1.42
C -1.16 1.33 -0.16
C 0.59 1.09 -2.04
H -1.58 -0.36 1.08
H -0.38 2.90 -1.37
C -0.01 1.97 -0.94
O -0.52 2.09 2.10
H 1.48 -2.19 1.57
H -1.67 3.21 0.78
C 0.47 -0.61 0.50
H 0.80 2.25 -0.26
C -0.96 -0.15 0.20
H -0.19 0.53 -2.55
H 2.40 0.74 -0.96
H -1.43 -2.70 0.83
H 0.26 -2.77 -0.90
H -2.42 1.79 1.52
H -1.33 -0.78 -0.61
C -0.38 -3.01 0.91
H 0.25 2.59 1.82
H -2.05 1.38 -0.80
C 1.67 0.15 -1.53
H -0.34 -3.82 1.63
N 1.16 -0.98 -0.75
O 0.07 -3.53 -0.32
H 1.96 -1.55 -0.50
SMILES: OCC[C@@H]1C[C@@H](CO)CCCN1

29
C10H16F2O
H 0.59 0.71 1.23
H 1.16 0.83 -3.48
C -1.13 1.26 -1.22
C 0.28 -0.48 -0.51
H -1.99 0.38 2.93
H -0.47 -1.20 -0.87
F -1.25 2.60 -1.57
C 1.92 -0.80 -2.26
H -1.33 2.02 0.79
C -0.21 0.11 0.80
H 2.42 -0.51 -0.20
C 0.25 0.71 -1.46
H -1.48 -1.07 3.81
C 1.67 -1.06 -0.76
C 0.78 0.12 -2.75
H 0.16 -1.59 2.05
H 2.00 -1.71 -2.85
H 0.97 1.45 -1.08
F 3.14 -0.13 -2.41
H -1.48 -1.51 1.41
C -1.14 -0.29 3.12
H -1.88 0.72 -1.81
H -0.34 0.83 4.51
H 0.01 -0.49 -3.23
H -2.33 0.61 0.49
C -0.67 -0.91 1.83
C -1.35 1.05 0.30
H 1.76 -2.12 -0.50
O -0.05 0.44 3.68
SMILES: OCC[C@@H]1C[C@@H](F)[C@@H]2C[C@@H](F)C[C@@H]12

29
C10H16F2O
C -0.53 -0.80 1.95
H 2.88 0.29 -1.00
C -0.38 -0.19 -0.59
H -0.58 0.24 2.27
H -0.01 1.24 -3.06
H -0.23 3.09 -1.50
C 0.20 -0.93 0.62
C 0.72 1.25 -2.25
H 0.73 -0.92 -2.36
C -0.79 1.29 -0.37
C 1.64 -0.42 0.67
H -0.81 1.59 0.68
O -2.78 -0.56 1.16
H -1.91 -2.41 1.57
C 2.07 -0.41 -0.78
F 2.54 -1.68 -1.12
C 0.19 2.15 -1.15
H -1.23 -0.73 -1.00
H 1.67 0.59 1.07
H 2.31 -1.05 1.27
H -3.67 -0.92 1.20
F 1.27 2.50 -0.31
H -1.80 1.45 -0.75
C 0.80 -0.13 -1.61
H 0.23 -1.99 0.36
H -2.31 -1.42 2.99
H 1.66 1.61 -2.65
C -1.93 -1.39 1.96
H 0.05 -1.33 2.71
SMILES: OCC[C@@H]1C[C@@H](F)[C@@H]2C[C@H](F)C[C@H]12